# Geometry and vibrations, computed (gas phase, Å, at the energy minimum)

## CCO[C@H]1C[C@@H]2CCNC[C@@H]2N1, C9H18N2O

30
CCO[C@H]1C[C@@H]2CCNC[C@@H]2N1 C9H18N2O
C -2.925 -0.870 3.194
C -1.595 -0.254 2.837
O -1.110 -0.898 1.675
C 0.123 -0.371 1.227
C 0.511 -1.158 -0.017
C -0.104 -0.318 -1.137
C 0.391 -0.592 -2.553
C 1.794 -0.048 -2.803
N 1.948 1.356 -2.432
C 1.604 1.553 -1.032
C 0.187 1.106 -0.656
N -0.002 1.014 0.794
H -3.635 -0.727 2.382
H -3.328 -0.408 4.094
H -2.816 -1.938 3.371
H -0.873 -0.385 3.653
H -1.699 0.817 2.646
H 0.849 -0.449 2.046
H 0.122 -2.172 0.025
H 1.597 -1.203 -0.110
H -1.184 -0.470 -1.097
H -0.292 -0.116 -3.263
H 0.358 -1.665 -2.757
H 2.530 -0.613 -2.225
H 2.062 -0.163 -3.853
H 1.351 1.930 -3.017
H 1.740 2.604 -0.773
H 2.325 0.984 -0.437
H -0.528 1.811 -1.091
H 0.599 1.642 1.307

Vibrational wavenumbers, cm⁻¹: 41, 77, 108, 125, 176, 215, 248, 280, 282, 358, 387, 432, 455, 492, 549, 616, 623, 639, 786, 805, 822, 833, 867, 878, 903, 936, 957, 977, 988, 1021, 1046, 1058, 1081, 1111, 1132, 1134, 1154, 1166, 1178, 1192, 1208, 1220, 1261, 1282, 1298, 1302, 1330, 1343, 1360, 1362, 1373, 1382, 1390, 1402, 1406, 1411, 1439, 1461, 1480, 1485, 1492, 1492, 1498, 1505, 1510, 1536, 2976, 3000, 3017, 3018, 3024, 3032, 3049, 3050, 3055, 3064, 3067, 3075, 3091, 3128, 3129, 3134, 3500, 3565
Zero-point energy: 719.7 kJ/mol
Entropy at 298.15 K (vibrations below 60 cm^-1 counted as 60): 439.7 J/(mol K)
Rotational constants (GHz): 2.508, 0.481, 0.443

## C=C[C@H](O)C[C@H](C=C)[Si](C)(C)C, C10H20OSi

32
C=C[C@H](O)C[C@H](C=C)[Si](C)(C)C C10H20OSi
C 0.208 -0.326 3.719
C 0.497 0.689 2.906
C 1.547 0.628 1.842
O 2.526 1.648 2.046
C 0.974 0.872 0.455
C 0.003 -0.223 -0.002
C 0.684 -1.550 -0.117
C 0.217 -2.704 0.364
Si -0.839 0.233 -1.636
C -1.744 1.854 -1.414
C 0.445 0.401 -2.984
C -2.060 -1.107 -2.079
H -0.558 -0.244 4.478
H 0.728 -1.272 3.634
H -0.031 1.633 2.993
H 2.021 -0.359 1.868
H 2.862 1.557 2.940
H 0.486 1.849 0.461
H 1.816 0.942 -0.239
H -0.806 -0.313 0.733
H 1.626 -1.555 -0.660
H -0.714 -2.744 0.915
H 0.748 -3.633 0.213
H -1.061 2.675 -1.192
H -2.466 1.789 -0.598
H -2.292 2.115 -2.320
H 1.169 1.183 -2.751
H -0.025 0.658 -3.934
H 0.993 -0.532 -3.127
H -2.590 -0.863 -3.001
H -2.805 -1.235 -1.291
H -1.558 -2.064 -2.220

Vibrational wavenumbers, cm⁻¹: 20, 36, 66, 78, 86, 101, 138, 146, 160, 167, 179, 199, 205, 217, 256, 298, 315, 323, 328, 352, 370, 486, 558, 593, 649, 677, 696, 701, 703, 737, 764, 799, 839, 863, 865, 883, 902, 916, 950, 970, 1021, 1025, 1036, 1069, 1086, 1093, 1147, 1210, 1247, 1264, 1286, 1287, 1294, 1304, 1321, 1327, 1345, 1366, 1411, 1456, 1458, 1460, 1461, 1467, 1470, 1472, 1478, 1492, 1677, 1691, 3007, 3017, 3027, 3027, 3028, 3032, 3080, 3106, 3108, 3109, 3112, 3114, 3118, 3120, 3138, 3139, 3149, 3231, 3234, 3834
Zero-point energy: 724.0 kJ/mol
Entropy at 298.15 K (vibrations below 60 cm^-1 counted as 60): 552.4 J/(mol K)
Rotational constants (GHz): 1.077, 0.478, 0.425

## Cc1ccc(N[C@H](C(=O)O)[S@](C)=O)cc1, C10H13NO3S

28
Cc1ccc(N[C@H](C(=O)O)[S@](C)=O)cc1 C10H13NO3S
C 3.789 2.404 -0.097
C 2.431 1.768 -0.203
C 2.135 0.579 0.452
C 0.890 -0.034 0.333
C -0.101 0.538 -0.461
N -1.394 0.001 -0.605
C -1.660 -1.375 -0.379
C -2.331 -2.017 -1.604
O -2.430 -1.415 -2.638
O -2.764 -3.259 -1.445
S -2.802 -1.600 1.057
C -1.697 -1.012 2.330
O -2.880 -3.090 1.226
C 0.185 1.738 -1.118
C 1.427 2.336 -0.990
H 3.719 3.489 -0.152
H 4.272 2.142 0.843
H 4.439 2.073 -0.907
H 2.888 0.112 1.074
H 0.715 -0.956 0.868
H -1.839 0.299 -1.463
H -0.774 -1.966 -0.130
H -2.763 -3.497 -0.489
H -2.258 -1.037 3.261
H -0.847 -1.689 2.388
H -1.391 0.006 2.097
H -0.577 2.199 -1.735
H 1.620 3.264 -1.514

Vibrational wavenumbers, cm⁻¹: 26, 32, 59, 65, 96, 114, 138, 190, 241, 254, 267, 280, 301, 333, 343, 360, 392, 418, 490, 513, 550, 599, 642, 660, 697, 717, 723, 783, 805, 819, 833, 841, 870, 928, 944, 953, 974, 997, 1010, 1033, 1049, 1066, 1136, 1182, 1188, 1208, 1245, 1254, 1282, 1316, 1331, 1344, 1356, 1420, 1438, 1455, 1465, 1473, 1497, 1501, 1542, 1562, 1638, 1670, 1830, 3038, 3047, 3052, 3104, 3126, 3158, 3163, 3169, 3174, 3186, 3207, 3380, 3537
Zero-point energy: 580.7 kJ/mol
Entropy at 298.15 K (vibrations below 60 cm^-1 counted as 60): 520.2 J/(mol K)
Rotational constants (GHz): 1.074, 0.283, 0.246

## CC(=O)OCS(=O)(=O)NCC(C)C, C7H15NO4S

28
CC(=O)OCS(=O)(=O)NCC(C)C C7H15NO4S
C 2.164 -1.957 -3.201
C 1.205 -1.144 -2.394
O 1.472 -0.506 -1.407
O -0.041 -1.222 -2.901
C -1.051 -0.538 -2.186
S -1.524 -1.347 -0.636
O -1.112 -2.707 -0.736
O -2.887 -0.966 -0.456
N -0.672 -0.683 0.574
C -0.856 0.740 0.865
C -0.438 1.073 2.291
C 1.024 0.729 2.543
C -0.701 2.550 2.553
H 3.180 -1.697 -2.927
H 1.985 -3.009 -2.985
H 1.995 -1.799 -4.263
H -0.764 0.489 -1.965
H -1.940 -0.569 -2.807
H 0.300 -0.954 0.486
H -1.913 0.963 0.728
H -0.274 1.355 0.168
H -1.061 0.475 2.961
H 1.317 1.027 3.549
H 1.212 -0.340 2.452
H 1.670 1.253 1.835
H -0.455 2.809 3.582
H -0.089 3.172 1.897
H -1.747 2.805 2.380

Vibrational wavenumbers, cm⁻¹: 18, 27, 58, 66, 88, 97, 130, 184, 191, 228, 244, 255, 272, 304, 328, 347, 405, 428, 461, 504, 513, 554, 604, 664, 699, 762, 831, 852, 876, 934, 938, 974, 977, 997, 1021, 1074, 1104, 1113, 1166, 1180, 1197, 1208, 1274, 1287, 1294, 1332, 1353, 1378, 1401, 1410, 1411, 1413, 1426, 1462, 1476, 1481, 1487, 1492, 1504, 1507, 1512, 1524, 1796, 2990, 3028, 3030, 3047, 3068, 3082, 3101, 3105, 3114, 3115, 3118, 3146, 3172, 3186, 3555
Zero-point energy: 609.8 kJ/mol
Entropy at 298.15 K (vibrations below 60 cm^-1 counted as 60): 521.1 J/(mol K)
Rotational constants (GHz): 1.008, 0.453, 0.362

## O=CC/N=C/CC(=O)O, C5H7NO3

16
O=CC/N=C/CC(=O)O C5H7NO3
O 0.429 -0.921 4.144
C 0.216 -1.275 3.011
C 0.938 -0.703 1.814
N 0.076 -0.746 0.651
C -0.041 0.325 -0.017
C -0.922 0.375 -1.223
C -0.194 0.916 -2.423
O 0.945 1.302 -2.434
O -0.984 0.925 -3.513
H -0.521 -2.061 2.778
H 1.791 -1.362 1.625
H 1.318 0.293 2.059
H 0.488 1.243 0.252
H -1.782 1.024 -1.042
H -1.308 -0.618 -1.447
H -0.450 1.283 -4.234

Vibrational wavenumbers, cm⁻¹: 34, 40, 61, 78, 127, 261, 294, 348, 406, 516, 518, 603, 643, 660, 747, 858, 911, 998, 1057, 1079, 1095, 1142, 1166, 1230, 1236, 1302, 1324, 1387, 1407, 1431, 1452, 1465, 1734, 1787, 1817, 2958, 3014, 3052, 3056, 3069, 3124, 3768
Zero-point energy: 318.5 kJ/mol
Entropy at 298.15 K (vibrations below 60 cm^-1 counted as 60): 414.7 J/(mol K)
Rotational constants (GHz): 7.152, 0.524, 0.502

## O=CC/N=C\CC(=O)O, C5H7NO3

16
O=CC/N=C\CC(=O)O C5H7NO3
O -1.044 -1.697 0.086
C -0.458 -1.706 1.143
C 0.788 -0.914 1.445
N 1.558 -0.544 0.280
C 1.163 0.408 -0.464
C -0.053 1.286 -0.330
C -0.830 1.301 -1.641
O -0.938 2.280 -2.324
O -1.372 0.132 -1.998
H -0.843 -2.310 1.979
H 0.459 -0.057 2.049
H 1.411 -1.525 2.099
H 1.793 0.628 -1.324
H 0.260 2.312 -0.144
H -0.707 0.960 0.477
H -1.187 -0.552 -1.332

Vibrational wavenumbers, cm⁻¹: 68, 107, 134, 158, 183, 253, 269, 424, 452, 545, 629, 674, 720, 773, 800, 829, 892, 925, 985, 1050, 1089, 1097, 1180, 1246, 1284, 1299, 1360, 1397, 1413, 1428, 1471, 1477, 1717, 1774, 1839, 2977, 2991, 3075, 3086, 3113, 3137, 3614
Zero-point energy: 322.6 kJ/mol
Entropy at 298.15 K (vibrations below 60 cm^-1 counted as 60): 388.5 J/(mol K)
Rotational constants (GHz): 3.025, 1.124, 0.905